Conformers (computed, isolated molecules, atoms numbered as in the SMILES, hydrogens last, machine-learned potential, ±0.1 kcal/mol)

**C#C[C@@H]1CCC(=O)[C@H](C(N)=O)C1**

conformer: shape, relative energy (kcal/mol)
- 1: C6-C8-C9-N10 -14°; C8-C9-N10-H20 178°; hydrogen bond N10-H···O7 1.93 Å, 0.00
- 2: C6-C8-C9-N10 58°; C8-C9-N10-H20 -18°; hydrogen bond N10-H···O7 2.17 Å, 2.81
- 3: C6-C8-C9-N10 48°; C8-C9-N10-H20 -173°; hydrogen bond N10-H···O7 2.00 Å, 2.98

**C#C[C@@H]1CCC(=O)[C@@H](C)C1**

- 1: differs in other angles, 0.00
- 2: differs in other angles, 4.09
- 3: differs in other angles, 5.39

**C#C[C@@H]1CCC(=O)[C@H](C)C1**

- 1: differs in other angles, 0.00
- 2: differs in other angles, 3.61

**C#C[C@@H]1CCC(=O)[C@@H](C=C)C1**

- 1: C6-C8-C9-C10 -132°, 0.00
- 2: C6-C8-C9-C10 -18°, 1.36
- 3: C6-C8-C9-C10 130°, 1.38
- 4: C6-C8-C9-C10 -112°, 1.61
- 5: C6-C8-C9-C10 13°, 2.39

**C#C[C@@H]1CCC(=O)[C@H](C=C)C1**

- 1: C6-C8-C9-C10 128°, 0.00
- 2: C6-C8-C9-C10 -131°, 0.34
- 3: C6-C8-C9-C10 112°, 1.75
- 4: C6-C8-C9-C10 27°, 1.95

**C#C[C@@H]1CCC(=O)[C@@H](Cl)C1**

- 1: differs in other angles, 0.00
- 2: differs in other angles, 0.69
- 3: differs in other angles, 5.36